Tautomers, calculated (gas phase, 298.15 K, ±0.3 to 0.9 kcal/mol):

{"tautomer_a": "N=NC1=C(S(=O)(=O)Nc2ccncc2C(F)F)NNC=C1", "tautomer_b": "NNc1ccnnc1S(=O)(=O)Nc1ccncc1C(F)F", "delta_h_a_to_b_kcal_per_mol": -36.2, "delta_g_a_to_b_kcal_per_mol": -35.3}
{"tautomer_a": "N=NC1=C(S(=O)(=O)N=c2cc[nH]cc2C(F)F)NNC=C1", "tautomer_b": "NNc1ccnnc1S(=O)(=O)Nc1ccncc1C(F)F", "delta_h_a_to_b_kcal_per_mol": -42.8, "delta_g_a_to_b_kcal_per_mol": -41.8}
{"tautomer_a": "NN=c1cc[nH]nc1S(=O)(=O)Nc1ccncc1C(F)F", "tautomer_b": "NNc1ccnnc1S(=O)(=O)Nc1ccncc1C(F)F", "delta_h_a_to_b_kcal_per_mol": -7.1, "delta_g_a_to_b_kcal_per_mol": -6.8}
{"tautomer_a": "NNc1ccnnc1S(=O)(=O)N=c1cc[nH]cc1C(F)F", "tautomer_b": "NNc1ccnnc1S(=O)(=O)Nc1ccncc1C(F)F", "delta_h_a_to_b_kcal_per_mol": -7.4, "delta_g_a_to_b_kcal_per_mol": -7.0}
{"tautomer_a": "COC(O)=C1CN1", "tautomer_b": "COC(=O)C1CN1", "delta_h_a_to_b_kcal_per_mol": -41.9, "delta_g_a_to_b_kcal_per_mol": -41.3}